Reaction enthalpies from bond strengths, calculated (isolated molecules, 298.15 K, bond dissociation enthalpies in kJ/mol, ±1.8 kJ/mol)

C=CC=CCC(=O)O + N → NCC(=O)O + C=CC=C: ΔH 44.5 kJ/mol
  broken: C-C in C=CC=CCC(=O)O 408.4, N-H in N 448.6
  formed: C-N in NCC(=O)O 344.9, C-H in C=CC=C 467.6

C=CC=CCCO + Br → C=CC=CCC(O)Br + [H][H]: ΔH 38.8 kJ/mol
  broken: C-H in C=CC=CCCO 405.1, Br-H in Br 364.7
  formed: C-Br in C=CC=CCC(O)Br 295.6, H-H in [H][H] 435.4

C=CC=CF + O → C=CC(O)=CF + [H][H]: ΔH 68.5 kJ/mol
  broken: C-H in C=CC=CF 441.3, O-H in O 496.4
  formed: C-O in C=CC(O)=CF 433.8, H-H in [H][H] 435.4

C=CC=CN + O → C=C(O)C=CN + [H][H]: ΔH 55.1 kJ/mol
  broken: C-H in C=CC=CN 413.4, O-H in O 496.4
  formed: C-O in C=C(O)C=CN 419.3, H-H in [H][H] 435.4